**Isomers, computed (gas phase, 298.15 K, machine-learned potential, ±1 kJ/mol)**

**C7H14N2O3S**

isomer	ΔH relative to the lowest isomer listed (kJ/mol)
CS(=O)(=O)[C@@H]1N[C@H]2CCOC[C@H]2N1	0.0
CS(=O)(=O)[C@H]1N[C@H]2CCOC[C@H]2N1	2.1
CS(=O)(=O)[C@@H]1N[C@@H]2CCOC[C@H]2N1	14.8
CS(=O)(=O)[C@@H]1N[C@H]2CCOC[C@@H]2N1	15.4

**C15H23N**

isomer	ΔH relative to the lowest isomer listed (kJ/mol)
CN(C)[C@@H]1CCCC[C@H]1Cc1ccccc1	0.0
CN(C)[C@@H]1CCCC[C@@H]1Cc1ccccc1	6.8